Calculated geometry (isolated molecules, Å, at the energy minimum)

21
C5H7F3O5S
F -1.3527 -0.2991 3.0262
S 0.1985 -1.3563 -0.9983
C -1.3357 0.9697 2.6300
H -0.8560 -2.7421 -2.5076
H 0.8012 -0.2856 1.8798
H -1.7382 -1.1991 -2.3202
C -0.7626 -1.6605 -2.4429
F -0.8168 1.6845 3.6337
H 1.2914 1.4106 2.1890
C 0.7200 0.7494 1.5416
H 1.9282 0.8974 -2.0689
O -0.5750 -1.6782 0.1664
C 1.2743 0.8397 0.1420
C 0.3931 0.4581 -1.0440
F -2.5746 1.3705 2.4254
O 2.4152 1.1686 -0.0702
H -0.2311 -1.2634 -3.3021
O -0.6508 1.1449 1.4849
H -0.6063 0.8802 -0.9459
O 1.5009 -1.9233 -1.1796
O 0.9770 0.8341 -2.2393

Structure: CS(=O)(=O)[C@H](O)C(=O)COC(F)(F)F

18
C5H7NO4S
C -1.6449 -0.7141 1.4779
H -2.1685 -1.6639 1.5603
H -0.6497 -0.7880 1.9074
H -2.2218 0.0815 1.9402
C 1.8639 0.3715 -0.7378
N 3.0591 -1.6071 0.5184
H 0.7764 -0.7343 -1.8782
H 2.5891 1.1739 -0.8866
C -0.6106 1.1332 -0.3543
O 1.0573 1.2564 1.3343
O 1.3979 -0.0002 -1.9978
O -2.8276 -0.1735 -0.7800
S -1.5222 -0.4011 -0.2495
H -1.1457 1.8872 0.2171
C 0.7858 0.9570 0.1998
C 2.5480 -0.7273 -0.0296
O -0.6772 -1.4185 -0.8237
H -0.6093 1.3672 -1.4180

Structure: CS(=O)(=O)CC(=O)[C@H](O)C#N